Computed heats of reaction (gas phase, 298.15 K, ±0.03 eV)

reaction,heat of reaction (eV)
CC(CN)CC1CC1 + [H][H] (hydrogen) -> CCCCC(C)CN,-1.542
ONc1ncncn1 + ClCl (chlorine) -> ONc1ncnc(Cl)n1 + Cl (hydrogen chloride),-1.306
Cc1nc(C=NO)co1 + ClCl (chlorine) -> Cc1nc(C=NO)c(Cl)o1 + Cl (hydrogen chloride),-1.002
Oc1csc(F)n1 + O[N+](=O)[O-] (nitric acid) -> O=[N+]([O-])c1sc(F)nc1O + O (water),-1.227
FC(F)(F)n1ccnc1 + O[N+](=O)[O-] (nitric acid) -> O=[N+]([O-])c1cn(C(F)(F)F)cn1 + O (water),-1.098